**Enthalpies of isomers, computed (gas phase, 298.15 K)**

C9H21NSi (±0.02 eV)

| isomer | ΔH relative to the lowest isomer listed (eV) |
| --- | --- |
| C[Si](C)(C)[C@H]1CCCC[C@@H]1N | 0.000 |
| C[C@H]1CC[C@@H]([Si](C)(C)C)CN1 | 0.250 |
| C[Si](C)(C)C1(CN)CCCC1 | 0.337 |

C11H10F3NO (±0.03 eV)

| isomer | ΔH relative to the lowest isomer listed (eV) |
| --- | --- |
| C=C[C@H](O/C=C\c1ccncc1)C(F)(F)F | 0.000 |
| C=C[C@H](O/C=C/C(F)(F)F)c1ccncc1 | 0.013 |

C7H11NO3 (±0.02 eV)

| isomer | ΔH relative to the lowest isomer listed (eV) |
| --- | --- |
| C[C@H]1CCN(C(=O)O)C(=O)C1 | 0.000 |
| CC(=O)N/C(C)=C\CC(=O)O | 0.729 |
| NC(=O)COC(=O)CC1CC1 | 1.587 |
| CC(=O)C(=O)CCC(=O)CN | 1.793 |
| COC(=O)CC(=O)NC1CC1 | 1.811 |
| CC(=O)CO/C=C\NC(C)=O | 2.022 |
| CC(=O)COCOCCC#N | 2.564 |
| C#C[C@](O)(CNC(C)=O)OC | 3.099 |

C15H14N4O3 (±0.014 eV)

| isomer | ΔH relative to the lowest isomer listed (eV) |
| --- | --- |
| O=C[C@H]1c2ncccc2C[C@@H]1C(=O)N(CO)c1cncnc1 | 0.000 |
| O=C[C@H]1c2ncccc2C[C@H]1C(=O)N(CO)c1cncnc1 | 0.088 |

C18H13N3OS (±0.014 eV)

| isomer | ΔH relative to the lowest isomer listed (eV) |
| --- | --- |
| C(#Cc1nccs1)/C=N\c1ccccc1OCc1cccnc1 | 0.000 |
| C(#Cc1nccs1)/C=N/c1ccccc1OCc1cccnc1 | 0.092 |

C7H13O3PS (±0.01 eV)

| isomer | ΔH relative to the lowest isomer listed (eV) |
| --- | --- |
| CP(C)/C=C/C(=O)OC[S@](C)=O | 0.000 |
| CP(C)/C=C\C(=O)OC[S@](C)=O | 0.022 |

C9H16O (±0.009 eV)

| isomer | ΔH relative to the lowest isomer listed (eV) |
| --- | --- |
| C=COC/C=C/C(C)(C)C | 0.000 |
| C=COC/C=C\C(C)(C)C | 0.184 |

C17H21ClFN (±0.013 eV)

| isomer | ΔH relative to the lowest isomer listed (eV) |
| --- | --- |
| Fc1ccc2c(c1)N(C[C@H]1C[C@H]3CCCC[C@H]31)[C@H](Cl)C2 | 0.000 |
| Fc1ccc2c(c1)N(C[C@H]1C[C@H]3CCCC[C@H]31)[C@@H](Cl)C2 | 0.030 |
| Fc1ccc2c(c1)N(C[C@H]1C[C@H]3CCCC[C@@H]31)[C@@H](Cl)C2 | 0.156 |
| Fc1ccc2c(c1)N(C[C@H]1C[C@H]3CCCC[C@@H]31)[C@H](Cl)C2 | 0.299 |